Computed geometry and vibrations (isolated molecules, Å, at the energy minimum):

**C[C@@H]1CCC[C@H](N(C)c2cncc3nnccc23)[C@@H]1Cl, C15H19ClN4**

Frequencies (harmonic, cm-1): 18, 34, 62, 88, 126, 146, 164, 171, 176, 204, 220, 230, 246, 260, 302, 319, 346, 377, 398, 422, 438, 470, 480, 501, 537, 539, 556, 578, 635, 646, 709, 712, 732, 815, 826, 831, 852, 879, 889, 900, 924, 929, 953, 975, 985, 1005, 1010, 1012, 1031, 1064, 1076, 1097, 1108, 1114, 1125, 1146, 1161, 1170, 1179, 1198, 1214, 1235, 1251, 1256, 1294, 1305, 1307, 1309, 1323, 1341, 1353, 1368, 1382, 1389, 1403, 1404, 1409, 1418, 1425, 1440, 1462, 1489, 1493, 1500, 1502, 1504, 1510, 1521, 1526, 1573, 1625, 1645, 2890, 2964, 2995, 3022, 3036, 3038, 3051, 3081, 3087, 3088, 3103, 3105, 3111, 3125, 3138, 3177, 3182, 3198, 3213
Zero-point energy: 204.3 kcal/mol
Entropy at 298.15 K (vibrations below 60 cm^-1 counted as 60): 556.8 J/(mol K)
Rotational constants (GHz): 0.604, 0.200, 0.186

39
C[C@@H]1CCC[C@H](N(C)c2cncc3nnccc23)[C@@H]1Cl
C 2.0864 -1.3776 0.8384
H 1.2821 2.2206 0.3388
Cl 1.5114 0.4473 -2.2367
H -0.9645 1.2222 5.2736
C 0.0647 -0.7912 2.9062
H -2.6381 -1.1586 -1.0757
C -0.5471 0.8936 4.3301
N -0.4509 -0.3925 4.1056
H -0.5341 -2.2187 -4.7206
C -0.1249 1.8761 3.3952
H -1.1647 0.4629 -3.2037
N -0.2563 3.1853 3.7478
H 0.5930 -0.8744 -4.5264
H -2.9580 0.5134 -1.4944
H 0.9817 4.6006 1.1165
C 0.6788 3.7591 1.7219
H -1.5954 0.3432 0.5653
C -2.1683 -0.2351 -1.4272
H -0.8032 -2.4104 -2.2919
H 2.7304 -1.3815 -0.0388
H 1.0414 -2.4872 -3.9713
H 2.6958 -1.1061 1.6964
H 1.6996 -2.3945 0.9931
H 1.4199 -1.7903 -1.6163
H 0.1284 -1.8629 2.7665
C 0.6448 -1.0303 -1.6802
C 0.8415 2.4676 1.2946
C 0.0181 -0.7836 -0.3061
N 1.0324 -0.3827 0.6742
H -0.4115 -1.7601 -0.0121
C -1.5449 -0.4767 -2.7950
C -0.3991 -1.4764 -2.7026
C 0.4111 1.4552 2.1670
H -2.2925 -0.8517 -3.4959
C 0.2142 -1.7822 -4.0599
H -0.7207 1.1897 -0.7034
C 0.4898 0.0586 1.9158
C -1.1260 0.2194 -0.4103
N 0.1345 4.1099 2.9218

**C[C@@H]1CCC[C@H](N(C)c2cncc3nnccc23)[C@H]1Cl, C15H19ClN4**

Frequencies (harmonic, cm-1): 39, 49, 52, 85, 132, 155, 162, 176, 200, 210, 241, 247, 266, 312, 322, 330, 351, 364, 386, 405, 433, 442, 458, 482, 496, 526, 545, 573, 616, 646, 690, 730, 769, 806, 829, 835, 848, 858, 875, 898, 919, 928, 943, 950, 976, 993, 995, 1026, 1040, 1063, 1079, 1105, 1114, 1118, 1141, 1148, 1161, 1165, 1186, 1199, 1221, 1245, 1250, 1256, 1293, 1296, 1303, 1312, 1333, 1334, 1360, 1372, 1382, 1386, 1398, 1400, 1417, 1425, 1429, 1453, 1463, 1488, 1494, 1500, 1502, 1507, 1511, 1528, 1535, 1569, 1620, 1639, 2998, 3011, 3020, 3026, 3034, 3035, 3064, 3077, 3079, 3084, 3090, 3094, 3107, 3135, 3139, 3187, 3201, 3208, 3222
Zero-point energy: 204.6 kcal/mol
Entropy at 298.15 K (vibrations below 60 cm^-1 counted as 60): 553.7 J/(mol K)
Rotational constants (GHz): 0.527, 0.225, 0.193

39
C[C@@H]1CCC[C@H](N(C)c2cncc3nnccc23)[C@H]1Cl
C 0.2591 1.6419 3.4764
C 1.1240 -2.2787 -1.5193
H 0.8091 1.8171 -3.7843
H 2.0544 -2.0098 -1.0105
H 0.0120 -2.4840 0.3341
Cl -0.3419 2.0659 -1.3312
N -1.6875 2.8236 2.7525
C -0.0585 -1.9564 -0.6175
H -0.9804 -2.2984 -1.0956
H -1.1815 0.0590 -2.1798
H -3.3133 -0.2382 0.8253
N -1.2480 -0.1724 0.5994
H -2.7164 2.0233 1.1568
N 1.2676 1.6217 4.3914
H -2.6899 -1.0941 -0.5815
H 0.8175 -1.3342 1.9760
C 1.0193 -1.5055 -2.8242
H -2.8013 0.6737 -0.6054
C -1.0236 0.7919 1.5925
C 0.8174 0.7388 -3.9208
H 1.1666 -3.3508 -1.7130
H -0.4868 3.5009 4.2831
H 1.8374 0.3299 -2.0770
N 2.0890 0.6147 4.4266
C -0.2492 0.3034 -1.6677
C -1.8593 1.8708 1.7954
H 0.7701 -0.1273 0.1349
H 0.1295 -1.8336 -3.3722
C -2.5802 -0.1961 0.0226
C 0.9250 -0.4676 2.6101
H 1.8766 -1.7117 -3.4666
H 1.6576 0.4797 -4.5643
C 0.0579 0.6344 2.5130
C -0.1557 -0.4560 -0.3393
C -0.6501 2.7291 3.5424
H -0.1011 0.4534 -4.4376
H 2.6022 -1.2375 3.7003
C 1.9039 -0.4240 3.5683
C 0.9283 0.0032 -2.5934

**C[C@@H]1CCC[C@@](N)(C(=O)O)C1, C8H15NO2**

Frequencies (harmonic, cm-1): 49, 100, 134, 226, 233, 247, 265, 305, 313, 335, 364, 420, 429, 456, 531, 547, 591, 615, 732, 791, 812, 864, 872, 878, 906, 954, 970, 996, 1007, 1058, 1088, 1099, 1134, 1155, 1167, 1176, 1210, 1249, 1293, 1298, 1325, 1339, 1370, 1374, 1383, 1389, 1397, 1410, 1414, 1481, 1486, 1500, 1505, 1506, 1509, 1654, 1803, 2996, 3011, 3027, 3034, 3043, 3044, 3068, 3088, 3088, 3098, 3101, 3109, 3486, 3576, 3769
Zero-point energy: 144.7 kcal/mol
Entropy at 298.15 K (vibrations below 60 cm^-1 counted as 60): 423.3 J/(mol K)
Rotational constants (GHz): 1.500, 0.921, 0.818

26
C[C@@H]1CCC[C@@](N)(C(=O)O)C1
H -0.5379 -2.2429 -1.8995
C 1.0058 -1.4304 -0.6252
N -1.3751 2.0952 -0.7302
H -1.0213 -2.0404 -0.2287
H -2.0919 0.7928 2.7284
H 0.6696 1.6230 0.9485
H 1.0852 1.3034 -0.7329
C -1.0722 -0.2270 -1.3825
H -2.3457 2.0419 -1.0161
C 1.1680 -0.4409 0.5254
C 0.5575 0.9024 0.1369
O -2.6999 -0.3932 0.9099
H 3.0683 -1.2295 1.2054
C -1.7760 0.3784 0.9360
H 2.7362 0.4158 1.7544
H 3.2034 0.1210 0.0788
C -0.9123 0.7874 -0.2567
C -0.4540 -1.5781 -1.0391
H 1.5940 -1.0698 -1.4762
H 1.4195 -2.4003 -0.3419
C 2.6280 -0.2747 0.9177
H 0.6208 -0.8333 1.3911
O -1.4481 1.0582 2.0598
H -1.3145 2.7807 0.0129
H -2.1304 -0.3416 -1.6203
H -0.5766 0.2018 -2.2561

**C[C@@H]1CCC[C@](N)(C(=O)O)C1, C8H15NO2**

Frequencies (harmonic, cm-1): 44, 116, 137, 182, 236, 243, 260, 301, 315, 346, 382, 398, 443, 467, 514, 558, 685, 744, 763, 818, 847, 870, 871, 886, 916, 952, 975, 998, 1010, 1050, 1082, 1091, 1123, 1139, 1173, 1206, 1238, 1256, 1292, 1318, 1324, 1332, 1350, 1386, 1387, 1395, 1407, 1416, 1433, 1485, 1488, 1499, 1504, 1507, 1508, 1658, 1832, 2994, 3013, 3019, 3019, 3030, 3040, 3072, 3080, 3084, 3097, 3105, 3110, 3500, 3517, 3602
Zero-point energy: 145.0 kcal/mol
Entropy at 298.15 K (vibrations below 60 cm^-1 counted as 60): 422.3 J/(mol K)
Rotational constants (GHz): 1.811, 0.771, 0.700

26
C[C@@H]1CCC[C@](N)(C(=O)O)C1
C 0.5968 -0.2977 1.7891
O -3.0994 -1.6892 -0.7609
C 1.6089 0.3135 0.8282
O -1.1891 -2.5047 -1.5646
H 2.2723 0.9997 1.3582
H -2.1258 1.1845 -0.2446
C -1.0474 -0.5707 -0.1315
H -0.5386 0.6056 -1.8616
C -0.3482 -1.2445 1.0567
N -2.0579 0.3783 0.3632
H 0.2176 -2.0900 0.6630
C 0.9202 1.0407 -0.3223
C -0.0156 0.0833 -1.0540
H 1.4394 2.1705 -2.1006
H -1.8232 0.7191 1.2842
H -3.2838 -0.9136 -0.1928
H 0.0368 0.5040 2.2811
H 2.5984 2.3344 -0.7793
H 0.3265 1.8585 0.1039
C -1.7727 -1.6852 -0.9074
C 1.9331 1.6371 -1.2880
H 2.2373 -0.4811 0.4121
H 1.1044 -0.8435 2.5847
H 2.5452 0.8490 -1.7294
H 0.5690 -0.7111 -1.5222
H -1.1041 -1.6472 1.7348

**C[C@@H]1CCC[C@@H](/N=C/[C@@H]2CCCCc3c[nH]nc32)C1, C16H25N3**

Frequencies (harmonic, cm-1): 16, 32, 47, 64, 83, 130, 161, 187, 193, 210, 230, 249, 265, 301, 320, 331, 355, 375, 389, 415, 448, 474, 484, 490, 514, 527, 615, 645, 662, 694, 709, 759, 782, 787, 807, 836, 854, 862, 886, 911, 931, 934, 952, 959, 965, 986, 1000, 1018, 1027, 1043, 1069, 1073, 1082, 1084, 1109, 1115, 1124, 1132, 1145, 1179, 1188, 1202, 1216, 1222, 1229, 1260, 1278, 1286, 1294, 1306, 1312, 1320, 1327, 1339, 1360, 1365, 1367, 1379, 1381, 1386, 1388, 1391, 1397, 1398, 1411, 1417, 1422, 1481, 1486, 1486, 1489, 1493, 1494, 1503, 1506, 1507, 1511, 1514, 1515, 1608, 1719, 2958, 2980, 3015, 3021, 3022, 3024, 3028, 3030, 3033, 3033, 3037, 3040, 3047, 3064, 3066, 3071, 3074, 3075, 3082, 3083, 3105, 3108, 3113, 3258, 3692
Zero-point energy: 247.7 kcal/mol
Entropy at 298.15 K (vibrations below 60 cm^-1 counted as 60): 558.5 J/(mol K)
Rotational constants (GHz): 0.793, 0.165, 0.149

44
C[C@@H]1CCC[C@@H](/N=C/[C@@H]2CCCCc3c[nH]nc32)C1
H -3.0403 0.2007 -1.2016
H 4.8577 -0.5879 -1.0364
H -3.6100 1.1112 -3.4691
H -0.9280 3.6182 -2.3005
H -0.8199 1.0432 -1.9063
C 2.9809 -2.7621 2.5584
C 2.2964 -1.5712 0.3231
N 4.2016 -1.0041 -0.4040
H -2.1416 2.0787 -3.4792
C 0.7953 -1.7170 0.3715
H 0.4739 -0.5943 -1.5114
H 1.8938 -4.5313 3.1498
H -4.4212 2.2769 -1.4565
C -3.3494 2.2930 -1.6717
C 0.4447 -3.0837 2.5148
H -0.9550 2.7208 0.6233
H -3.0052 1.2646 0.1965
H -3.2288 4.4425 -1.8552
N 2.8933 -0.9630 -0.7010
H 0.4156 2.6097 -0.4727
H -0.7605 -1.4490 1.8152
H 3.8895 -3.3000 2.8318
C 3.2380 -2.0019 1.2926
C -1.2791 3.7075 -1.2693
C -2.8038 3.6540 -1.2303
H 5.4556 -1.7328 1.1500
N -0.6551 0.2069 0.0207
C -0.6745 2.5904 -0.4257
H -3.1317 3.8484 -0.2049
H 0.5301 -2.6687 -0.1085
H 0.2128 -2.9375 3.5724
C 1.8201 -3.7446 2.3975
H 0.8107 -0.9521 2.3687
C -2.6993 1.1773 -0.8494
C 0.1656 -0.6289 -0.4622
H -0.3077 -3.7757 2.1289
H 1.9199 -4.2351 1.4264
H -0.9321 4.6764 -0.9074
C 4.4539 -1.6152 0.7745
H -3.7002 2.8531 -3.7352
C -3.1871 2.0718 -3.1735
H 2.7654 -2.0779 3.3841
C -1.1743 1.2234 -0.8809
C 0.2898 -1.7346 1.8129

**C[C@@H]1CCC[C@@H](/N=C\[C@@H]2CCCCc3c[nH]nc32)C1, C16H25N3**

Frequencies (harmonic, cm-1): 14, 33, 53, 67, 100, 136, 154, 161, 193, 235, 246, 264, 300, 308, 333, 339, 350, 367, 401, 421, 439, 470, 478, 499, 517, 552, 601, 652, 671, 690, 750, 756, 787, 809, 813, 822, 866, 870, 881, 886, 895, 916, 949, 953, 959, 980, 988, 991, 1011, 1030, 1062, 1072, 1078, 1087, 1117, 1124, 1130, 1131, 1149, 1169, 1180, 1192, 1213, 1239, 1245, 1270, 1274, 1277, 1297, 1314, 1317, 1320, 1333, 1341, 1351, 1370, 1383, 1384, 1387, 1391, 1393, 1401, 1405, 1411, 1417, 1420, 1425, 1476, 1481, 1484, 1489, 1490, 1491, 1493, 1502, 1502, 1504, 1506, 1522, 1614, 1699, 2996, 3004, 3015, 3016, 3021, 3021, 3024, 3026, 3029, 3030, 3040, 3058, 3062, 3065, 3068, 3073, 3074, 3080, 3085, 3090, 3094, 3103, 3105, 3258, 3690
Zero-point energy: 247.9 kcal/mol
Entropy at 298.15 K (vibrations below 60 cm^-1 counted as 60): 553.4 J/(mol K)
Rotational constants (GHz): 0.712, 0.203, 0.175

44
C[C@@H]1CCC[C@@H](/N=C\[C@@H]2CCCCc3c[nH]nc32)C1
C 3.6501 0.4882 1.7200
C -3.6179 0.1272 0.7944
C 2.1737 -0.9263 -0.3724
H -3.3670 2.1995 0.3382
H 0.8248 -1.4406 1.2235
H -4.3230 0.2821 -1.8292
C -3.9684 1.3479 0.0058
H 3.2051 1.4830 1.6641
C 4.2964 0.1486 0.3817
C -4.3831 -0.5115 1.7450
C -3.7833 1.1748 -1.5016
C 2.5611 -0.5188 2.0713
C -1.5772 -0.1940 -1.6179
H 1.4179 -0.9645 -1.1612
N 0.7821 0.6475 0.9063
H -0.6623 -1.3739 -0.0955
C -0.3968 0.6805 0.4319
H -2.3206 1.1807 -3.0535
H 3.1648 -0.3145 -2.8697
H 4.6722 0.4396 -2.3452
H -4.2489 2.0269 -2.0013
C 3.2617 0.0807 -0.7383
H 5.0655 0.8827 0.1307
H 3.0075 -1.5078 2.2126
C -2.4417 -0.6568 0.7155
H -5.3605 -0.2894 2.1370
H 2.0729 -0.2451 3.0075
N -3.6688 -1.5771 2.1711
H -0.8834 1.6560 0.4443
C 1.5068 -0.6234 0.9714
H -1.7841 1.9622 -1.5920
H 4.7977 -0.8242 0.4527
H 2.7961 1.0671 -0.8270
H -2.1562 -1.0498 -1.9746
H -0.6381 -0.1950 -2.1766
C -2.3302 1.0920 -1.9652
N -2.4811 -1.6896 1.5549
C 3.9039 -0.2827 -2.0682
H 4.3749 -1.2661 -2.0082
C -1.2307 -0.4471 -0.1400
H -3.9332 -2.2665 2.8486
H 2.6255 -1.9228 -0.3135
H -5.0073 1.6087 0.2133
H 4.4030 0.5116 2.5095